# Conformers (calculated, gas phase, atoms numbered as in the SMILES, hydrogens last, from a machine-learned potential, ±0.1 kcal/mol)

## OC/C=C/[C@@H]1C[C@@H]1CCO

conformer	shape	ΔE (kcal/mol)
1	H11-O1-C2-C3 -55°; O1-C2-C3-C4 102°; C3-C4-C5-C6 -164°; C6-C7-C8-C9 -155°; C7-C8-C9-O10 70°	0.00
2	H11-O1-C2-C3 52°; O1-C2-C3-C4 -119°; C3-C4-C5-C6 -148°; C6-C7-C8-C9 -151°; C7-C8-C9-O10 -63°	1.68
3	H11-O1-C2-C3 169°; O1-C2-C3-C4 -5°; C3-C4-C5-C6 -154°; C6-C7-C8-C9 -157°; C7-C8-C9-O10 73°	2.14
4	H11-O1-C2-C3 -53°; O1-C2-C3-C4 120°; C3-C4-C5-C6 -148°; C6-C7-C8-C9 -150°; C7-C8-C9-O10 -177°	2.19
5	H11-O1-C2-C3 -53°; O1-C2-C3-C4 120°; C3-C4-C5-C6 -10°; C6-C7-C8-C9 -155°; C7-C8-C9-O10 -59°	2.60

## OC/C=C\[C@@H]1C[C@@H]1CCO

conformer	shape	ΔE (kcal/mol)
1	H11-O1-C2-C3 61°; O1-C2-C3-C4 -80°; C3-C4-C5-C6 -177°; C6-C7-C8-C9 -141°; C7-C8-C9-O10 -45°; hydrogen bond O1-H···O10 2.10 Å	0.00
2	H11-O1-C2-C3 -56°; O1-C2-C3-C4 124°; C3-C4-C5-C6 -171°; C6-C7-C8-C9 -162°; C7-C8-C9-O10 55°	1.02
3	H11-O1-C2-C3 65°; O1-C2-C3-C4 -1°; C3-C4-C5-C6 169°; C6-C7-C8-C9 -170°; C7-C8-C9-O10 67°; hydrogen bond O10-H···O1 1.96 Å	1.48
4	H11-O1-C2-C3 -57°; O1-C2-C3-C4 130°; C3-C4-C5-C6 -62°; C6-C7-C8-C9 87°; C7-C8-C9-O10 -64°	2.38
5	H11-O1-C2-C3 -54°; O1-C2-C3-C4 123°; C3-C4-C5-C6 152°; C6-C7-C8-C9 88°; C7-C8-C9-O10 62°	2.69